## Conformers of O=C(CO)OCO, computed (gas phase, atoms numbered as in the SMILES, hydrogens last, ±0.1 kcal/mol)

| conformer | shape | ΔE (kcal/mol) |
| --- | --- | --- |
| 1 | O1-C2-C3-O4 0°; C2-C3-O4-H10 0°; O1-C2-O5-C6 -1°; C2-O5-C6-O7 68°; O5-C6-O7-H13 -75°; hydrogen bond O4-H···O1 2.08 Å; hydrogen bond O7-H···O1 2.24 Å | 0.00 |
| 2 | O1-C2-C3-O4 160°; C2-C3-O4-H10 44°; O1-C2-O5-C6 -2°; C2-O5-C6-O7 67°; O5-C6-O7-H13 -74°; hydrogen bond O7-H···O1 2.22 Å | 2.16 |
| 3 | O1-C2-C3-O4 0°; C2-C3-O4-H10 1°; O1-C2-O5-C6 0°; C2-O5-C6-O7 176°; O5-C6-O7-H13 70°; hydrogen bond O4-H···O1 2.08 Å | 3.34 |
| 4 | O1-C2-C3-O4 -163°; C2-C3-O4-H10 -41°; O1-C2-O5-C6 1°; C2-O5-C6-O7 -179°; O5-C6-O7-H13 -73° | 5.68 |